# Reaction thermochemistry (computed, gas phase, 298.15 K, machine-learned potential, ±3 kJ/mol)

reaction                                                                   type                                                heat of reaction (kJ/mol)  ΔG (kJ/mol)
O=C1C(S)CCC1CCl + C#N → N#CC1(O)C(S)CCC1CCl                                addition of hydrogen cyanide to the carbonyl group  -47                        2
O=C1C(S)CCC1CCl + C → CC1CCC(S)C1=O + CCl                                  exchange of groups with methane                     16                         10
O=C1C(S)CCC1CCl + [H][H] → OC1C(S)CCC1CCl                                  hydrogenation of the C=O bond                       -63                        -26
O=C1C(S)CCC1CCl + O → O=C1C(S)CCC1CO + Cl                                  exchange of chlorine for hydroxyl                   18                         22
O=C1C(c2ccccc2)CCC1C1CCC1 + CO → COC1(O)C(c2ccccc2)CCC1C1CCC1              addition of methanol to the carbonyl group          -33                        24
O=C1C(c2ccccc2)CCC1C1CCC1 + ClCl → O=C1C(c2ccccc2)CCC1C1CCC1Cl + Cl        chlorination of a saturated carbon                  -138                       -134
O=C1C(c2ccccc2)CCC1C1CCC1 + ClCl → O=C1C(c2ccccc2Cl)CCC1C1CCC1 + Cl        chlorination of the aromatic ring                   -125                       -120
O=C1C(c2ccccc2)CCC1C1CCC1 + [H][H] → CCCCC1CCC(c2ccccc2)C1=O               opening of the four-membered ring with hydrogen     -140                       -110
O=C1CCCC1B(O)O + O → OB(O)C1CCCC1(O)O                                      hydration of the carbonyl group                     1                          47
O=C1CCCC1B(O)O + NO → ON=C1CCCC1B(O)O + O                                  oxime formation                                     -40                        -34
O=C1CCCC1B(O)O + ClCl → O=C1CC(Cl)CC1B(O)O + Cl                            chlorination of a saturated carbon                  -127                       -124
O=C1CCCC1B(O)O + ClCl → O=C1CCC(Cl)C1B(O)O + Cl                            chlorination of a saturated carbon                  -129                       -126
O=C1CCCC1C(F)(F)F + [H][H] → OC1CCCC1C(F)(F)F                              hydrogenation of the C=O bond                       -66                        -29
O=C1CCCC1C(F)(F)F + C#N → N#CC1(O)CCCC1C(F)(F)F                            addition of hydrogen cyanide to the carbonyl group  -39                        8
O=C1CCCC1C(F)(F)F + O → OC1(O)CCCC1C(F)(F)F                                hydration of the carbonyl group                     -19                        29
O=C1CCCC1C(F)(F)F + ClCl → O=C1CCC(Cl)C1C(F)(F)F + Cl                      chlorination of a saturated carbon                  -119                       -116
O=C1CCCC1C1CCC1 + [H][H] → CCC(C)C1CCCC1=O                                 opening of the four-membered ring with hydrogen     -146                       -114
O=C1CCCC1C1CCC1 + NO → ON=C1CCCC1C1CCC1 + O                                oxime formation                                     -45                        -38
O=C1CCCC1C1CCC1 + O → OC1(O)CCCC1C1CCC1                                    hydration of the carbonyl group                     -14                        35
O=C1CCCC1C1CCC1 + ClCl → O=C1CCCC1(Cl)C1CCC1 + Cl                          chlorination of a saturated carbon                  -130                       -126
O=C1CCCC1CCl + O → OC1(O)CCCC1CCl                                          hydration of the carbonyl group                     -20                        29
O=C1CCCC1CCl → C=C1CCCC1=O + Cl                                            loss of hydrogen chloride                           55                         11
O=C1CCCC1CCl + CO → COC1(O)CCCC1CCl                                        addition of methanol to the carbonyl group          -36                        20
O=C1CCCC1CCl + CN → CN=C1CCCC1CCl + O                                      imine formation with methylamine                    -7                         -5
O=C1CCCC1CF + O → OC1(O)CCCC1CF                                            hydration of the carbonyl group                     -20                        29
O=C1CCCC1CF + NO → ON=C1CCCC1CF + O                                        oxime formation                                     -42                        -36
O=C1CCCC1CF + CO → COC1(O)CCCC1CF                                          addition of methanol to the carbonyl group          -35                        20
O=C1CCCC1CF + [H][H] → OC1CCCC1CF                                          hydrogenation of the C=O bond                       -52                        -16
O=C1CCCC1Cc1ccccc1 + ClCl → O=C1C(Cl)CCC1Cc1ccccc1 + Cl                    chlorination of a saturated carbon                  -116                       -111
O=C1CCCC1Cc1ccccc1 + O[N+](=O)[O-] → O=C1CCCC1Cc1cccc([N+](=O)[O-])c1 + O  nitration of the aromatic ring with nitric acid     -130                       -124
O=C1CCCC1Cc1ccccc1 + C#N → N#CC1(O)CCCC1Cc1ccccc1                          addition of hydrogen cyanide to the carbonyl group  -47                        0
O=C1CCCC1Cc1ccccc1 + [H][H] → OC1CCCC1Cc1ccccc1                            hydrogenation of the C=O bond                       -50                        -14
O=C1CCCC1Cl + C#N → N#CC1(O)CCCC1Cl                                        addition of hydrogen cyanide to the carbonyl group  -52                        -6
O=C1CCCC1Cl + CN → CN=C1CCCC1Cl + O                                        imine formation with methylamine                    -11                        -7
O=C1CCCC1Cl + ClCl → O=C1CCCC1(Cl)Cl + Cl                                  chlorination of a saturated carbon                  -112                       -109
O=C1CCCC1Cl + CO → COC1(O)CCCC1Cl                                          addition of methanol to the carbonyl group          -46                        8
O=C1CCCC1F + ClCl → O=C1CC(Cl)CC1F + Cl                                    chlorination of a saturated carbon                  -124                       -121
O=C1CCCC1F + O → OC1(O)CCCC1F                                              hydration of the carbonyl group                     -34                        14
O=C1CCCC1F + [H][H] → OC1CCCC1F                                            hydrogenation of the C=O bond                       -75                        -39
O=C1CCCC1F + ClCl → O=C1C(F)CCC1Cl + Cl                                    chlorination of a saturated carbon                  -112                       -109
O=C1CCCC1O + O → OC1CCCC1(O)O                                              hydration of the carbonyl group                     -24                        23
O=C1CCCC1O → O=C1C=CCC1 + O                                                loss of water                                       22                         -26
O=C1CCCC1O + ClCl → O=C1CCCC1(O)Cl + Cl                                    chlorination of a saturated carbon                  -143                       -140
O=C1CCCC1OC(F)(F)F + ClCl → O=C1CCC(Cl)C1OC(F)(F)F + Cl                    chlorination of a saturated carbon                  -120                       -116
O=C1CCCC1OC(F)(F)F + ClCl → O=C1C(Cl)CCC1OC(F)(F)F + Cl                    chlorination of a saturated carbon                  -110                       -105
O=C1CCCC1OC(F)(F)F + [H][H] → OC1CCCC1OC(F)(F)F                            hydrogenation of the C=O bond                       -72                        -36
O=C1CCCC1OC(F)(F)F + NO → ON=C1CCCC1OC(F)(F)F + O                          oxime formation                                     -53                        -45